# Reaction enthalpies from bond strengths (computed, gas phase, 298.15 K, bond dissociation enthalpies in kJ/mol, machine-learned potential, ±2 kJ/mol)

O=C(CC(F)F)SCCCl + Br → ClCCBr + O=C(S)CC(F)F: ΔH 25.5 kJ/mol
  broken: C-S in O=C(CC(F)F)SCCCl 327.2, Br-H in Br 364.7
  formed: C-Br in ClCCBr 293.3, S-H in O=C(S)CC(F)F 373.1